Computed vibrations (isolated molecules, harmonic):

CC/C(O)=C/F, C4H7FO

Vibrational wavenumbers, cm⁻¹: 86, 186, 204, 260, 357, 400, 468, 581, 663, 723, 796, 893, 996, 1071, 1096, 1124, 1206, 1285, 1335, 1368, 1412, 1425, 1483, 1506, 1518, 1762, 3046, 3049, 3096, 3126, 3138, 3271, 3807
Zero-point energy: 66.8 kcal/mol
Entropy at 298.15 K (vibrations below 60 cm^-1 counted as 60): 338.1 J/(mol K)
Rotational constants (GHz): 7.685, 2.076, 1.806

CC/C(O)=C\F, C4H7FO

Vibrational wavenumbers, cm⁻¹: 61, 203, 238, 266, 275, 355, 432, 571, 609, 760, 795, 814, 1006, 1086, 1100, 1146, 1230, 1271, 1320, 1350, 1413, 1439, 1489, 1507, 1518, 1755, 3049, 3053, 3118, 3127, 3140, 3213, 3832
Zero-point energy: 66.5 kcal/mol
Entropy at 298.15 K (vibrations below 60 cm^-1 counted as 60): 343.0 J/(mol K)
Rotational constants (GHz): 4.813, 2.705, 1.898

OCC/C=C/C=N/c1ccccc1, C11H13NO

Vibrational wavenumbers, cm⁻¹: 30, 44, 64, 76, 136, 179, 198, 250, 288, 317, 344, 390, 417, 448, 502, 510, 563, 625, 626, 706, 775, 824, 845, 849, 882, 924, 927, 983, 987, 1002, 1006, 1015, 1020, 1045, 1091, 1098, 1120, 1171, 1182, 1188, 1211, 1220, 1243, 1298, 1316, 1323, 1350, 1355, 1382, 1395, 1428, 1480, 1484, 1520, 1525, 1627, 1644, 1663, 1702, 3005, 3028, 3039, 3098, 3111, 3129, 3176, 3179, 3186, 3195, 3203, 3211, 3813
Zero-point energy: 136.1 kcal/mol
Entropy at 298.15 K (vibrations below 60 cm^-1 counted as 60): 467.9 J/(mol K)
Rotational constants (GHz): 2.647, 0.249, 0.237

OCC/C=C\C=N\c1ccccc1, C11H13NO

Vibrational wavenumbers, cm⁻¹: 28, 41, 72, 93, 135, 190, 215, 238, 309, 343, 374, 404, 418, 459, 505, 559, 605, 623, 634, 708, 772, 791, 844, 852, 864, 906, 928, 986, 988, 1002, 1006, 1015, 1018, 1045, 1062, 1086, 1100, 1157, 1171, 1190, 1208, 1233, 1246, 1269, 1316, 1344, 1352, 1370, 1389, 1419, 1446, 1485, 1495, 1516, 1525, 1627, 1641, 1647, 1689, 3016, 3054, 3077, 3108, 3115, 3153, 3177, 3185, 3187, 3193, 3202, 3210, 3809
Zero-point energy: 136.4 kcal/mol
Entropy at 298.15 K (vibrations below 60 cm^-1 counted as 60): 460.9 J/(mol K)
Rotational constants (GHz): 1.816, 0.357, 0.312